# Computed geometry and vibrations (gas phase, Å, at the energy minimum)

## COc1cc(C#C[C@]23CC[C@H](P(C)C)[C@@H]2CNCO3)[nH]n1, C15H22N3O2P

43
COc1cc(C#C[C@]23CC[C@H](P(C)C)[C@@H]2CNCO3)[nH]n1 C15H22N3O2P
C 2.20 0.09 6.16
O 2.99 0.04 4.99
C 2.29 0.02 3.84
C 0.89 0.02 3.65
C 0.75 -0.01 2.27
C -0.37 -0.03 1.41
C -1.23 -0.05 0.55
C -2.16 -0.13 -0.58
C -2.40 -1.59 -0.94
C -1.05 -1.99 -1.57
C -0.47 -0.71 -2.25
P 1.30 -0.44 -1.78
C 1.82 0.76 -3.07
C 1.99 -1.96 -2.54
C -1.49 0.39 -1.87
C -1.15 1.86 -1.71
N -2.36 2.59 -1.31
C -3.02 2.00 -0.18
O -3.34 0.60 -0.33
N 2.00 -0.04 1.76
N 2.96 -0.03 2.70
H 1.58 0.99 6.17
H 1.55 -0.79 6.23
H 2.89 0.11 6.99
H 0.10 0.05 4.38
H -3.21 -1.62 -1.67
H -2.67 -2.20 -0.08
H -0.38 -2.33 -0.77
H -1.16 -2.81 -2.28
H -0.47 -0.83 -3.33
H 1.46 1.76 -2.83
H 2.91 0.80 -3.09
H 1.46 0.48 -4.05
H 1.70 -2.84 -1.97
H 3.08 -1.90 -2.53
H 1.65 -2.08 -3.57
H -2.29 0.34 -2.61
H -0.39 2.00 -0.94
H -0.77 2.30 -2.63
H -3.00 2.63 -2.09
H -2.39 2.12 0.70
H -3.98 2.49 -0.02
H 2.22 -0.09 0.78

Frequencies (harmonic, cm-1): 24, 41, 46, 63, 87, 94, 104, 111, 122, 181, 196, 205, 212, 216, 226, 238, 238, 265, 295, 300, 319, 346, 392, 402, 420, 450, 470, 501, 538, 541, 565, 600, 615, 642, 659, 689, 699, 704, 709, 727, 729, 776, 792, 799, 828, 848, 876, 910, 933, 937, 960, 966, 968, 993, 1002, 1012, 1046, 1057, 1073, 1106, 1108, 1128, 1156, 1177, 1182, 1186, 1203, 1217, 1221, 1224, 1230, 1263, 1276, 1296, 1311, 1316, 1320, 1324, 1334, 1347, 1352, 1368, 1400, 1413, 1432, 1460, 1466, 1469, 1476, 1484, 1484, 1492, 1496, 1504, 1505, 1507, 1512, 1517, 1551, 1609, 2295, 3003, 3021, 3022, 3025, 3026, 3042, 3045, 3049, 3062, 3088, 3100, 3109, 3111, 3111, 3130, 3131, 3136, 3148, 3161, 3285, 3522, 3574
Zero-point energy: 947.3 kJ/mol
Entropy at 298.15 K (vibrations below 60 cm^-1 counted as 60): 624.0 J/(mol K)
Rotational constants (GHz): 0.403, 0.176, 0.145

## COc1cc(C#CF)c(NN)cc1OC(=O)C1(OC(F)(F)F)CC1, C14H12F4N2O4

36
COc1cc(C#CF)c(NN)cc1OC(=O)C1(OC(F)(F)F)CC1 C14H12F4N2O4
C 2.65 1.99 1.50
O 1.61 1.05 1.28
C 0.63 1.42 0.42
C 0.50 2.67 -0.16
C -0.57 2.96 -1.02
C -0.68 4.26 -1.61
C -0.80 5.34 -2.12
F -0.90 6.49 -2.66
C -1.54 1.98 -1.30
N -2.63 2.29 -2.11
N -3.29 1.27 -2.81
C -1.39 0.72 -0.72
C -0.33 0.46 0.12
O -0.26 -0.79 0.72
C 0.74 -1.59 0.30
O 1.50 -1.34 -0.59
C 0.81 -2.85 1.10
O -0.23 -3.07 2.01
C -1.34 -3.68 1.54
F -2.34 -3.42 2.35
F -1.19 -5.01 1.48
F -1.67 -3.28 0.31
C 2.18 -3.23 1.58
C 1.53 -4.02 0.49
H 2.26 2.89 1.97
H 3.14 2.25 0.56
H 3.35 1.50 2.16
H 1.22 3.45 0.04
H -2.46 3.09 -2.71
H -3.96 0.84 -2.20
H -2.63 0.55 -3.11
H -2.11 -0.07 -0.91
H 2.20 -3.67 2.57
H 2.98 -2.56 1.32
H 1.88 -3.87 -0.52
H 1.14 -5.00 0.73

Frequencies (harmonic, cm-1): 17, 23, 29, 43, 58, 63, 71, 72, 94, 117, 153, 160, 160, 198, 220, 236, 245, 268, 287, 297, 324, 329, 336, 348, 375, 378, 406, 413, 424, 460, 474, 482, 506, 520, 538, 626, 634, 642, 652, 684, 690, 710, 727, 757, 777, 786, 838, 841, 864, 878, 910, 926, 944, 958, 1005, 1027, 1037, 1073, 1080, 1102, 1149, 1172, 1183, 1192, 1200, 1213, 1217, 1262, 1270, 1271, 1286, 1305, 1312, 1329, 1333, 1384, 1393, 1456, 1458, 1486, 1498, 1499, 1506, 1517, 1559, 1637, 1673, 1691, 1809, 2384, 3023, 3093, 3160, 3161, 3170, 3214, 3223, 3261, 3275, 3451, 3566, 3591
Zero-point energy: 670.6 kJ/mol
Entropy at 298.15 K (vibrations below 60 cm^-1 counted as 60): 669.5 J/(mol K)
Rotational constants (GHz): 0.440, 0.117, 0.100

## COc1cc(/C(=C\O/N=C\[C@H]2CCCCN2)NC(C)=O)[nH]n1, C14H21N5O3

43
COc1cc(/C(=C\O/N=C\[C@H]2CCCCN2)NC(C)=O)[nH]n1 C14H21N5O3
C -1.88 -2.70 -3.60
O -2.82 -2.07 -2.74
C -2.29 -1.49 -1.66
C -3.03 -0.80 -0.68
C -2.07 -0.37 0.22
C -2.26 0.36 1.47
C -1.28 0.90 2.20
O -0.01 0.89 1.72
N 0.93 1.02 2.75
C 2.11 0.89 2.29
C 2.49 0.62 0.86
C 3.99 0.81 0.65
C 4.39 0.50 -0.79
C 3.91 -0.90 -1.18
C 2.41 -1.03 -0.93
N 2.02 -0.71 0.45
N -3.60 0.53 1.91
C -4.42 1.58 1.56
C -3.75 2.77 0.93
O -5.61 1.53 1.78
N -0.87 -0.80 -0.24
N -0.99 -1.49 -1.40
H -1.34 -3.48 -3.08
H -1.16 -1.97 -3.98
H -2.46 -3.12 -4.42
H -4.09 -0.64 -0.64
H -1.44 1.39 3.15
H 2.88 1.00 3.04
H 1.95 1.33 0.23
H 4.53 0.15 1.34
H 4.26 1.84 0.92
H 5.46 0.59 -0.91
H 3.93 1.23 -1.45
H 4.13 -1.10 -2.22
H 4.44 -1.64 -0.58
H 1.86 -0.35 -1.59
H 2.06 -2.04 -1.15
H 2.41 -1.41 1.08
H -4.11 -0.30 2.17
H -3.18 2.48 0.05
H -3.06 3.24 1.63
H -4.52 3.48 0.65
H 0.05 -0.71 0.18

Frequencies (harmonic, cm-1): 20, 28, 36, 57, 60, 69, 87, 88, 104, 126, 132, 153, 182, 193, 208, 241, 252, 273, 280, 314, 349, 364, 395, 409, 420, 454, 462, 486, 505, 520, 545, 559, 580, 628, 658, 676, 704, 720, 727, 764, 788, 794, 818, 854, 860, 864, 871, 876, 911, 939, 954, 959, 982, 996, 1021, 1034, 1060, 1069, 1071, 1082, 1113, 1141, 1144, 1162, 1178, 1187, 1191, 1218, 1234, 1246, 1252, 1281, 1296, 1298, 1324, 1341, 1344, 1368, 1370, 1372, 1390, 1395, 1401, 1412, 1444, 1459, 1475, 1476, 1485, 1488, 1490, 1491, 1494, 1495, 1499, 1505, 1514, 1564, 1608, 1678, 1720, 1764, 3010, 3020, 3022, 3028, 3039, 3042, 3055, 3071, 3082, 3088, 3107, 3114, 3128, 3163, 3171, 3175, 3222, 3274, 3366, 3486, 3582
Zero-point energy: 940.2 kJ/mol
Entropy at 298.15 K (vibrations below 60 cm^-1 counted as 60): 645.3 J/(mol K)
Rotational constants (GHz): 0.347, 0.185, 0.128

## COc1cc(/C(=C/c2cnccn2)C(F)F)nc2[nH]nnc12, C13H10F2N6O

32
COc1cc(/C(=C/c2cnccn2)C(F)F)nc2[nH]nnc12 C13H10F2N6O
C -0.99 -2.49 -4.70
O -0.10 -1.98 -3.71
C -0.62 -1.34 -2.66
C 0.26 -0.84 -1.71
C -0.20 -0.15 -0.58
C 0.77 0.35 0.44
C 0.30 0.72 1.65
C 0.99 1.23 2.84
C 0.19 1.63 3.92
N 0.70 2.12 5.05
C 2.03 2.20 5.11
C 2.83 1.80 4.04
N 2.32 1.32 2.91
C 2.22 0.44 0.08
F 2.75 -0.81 -0.07
F 2.37 1.07 -1.12
N -1.49 0.08 -0.32
C -2.30 -0.41 -1.24
N -3.66 -0.34 -1.28
N -4.14 -0.95 -2.38
N -3.16 -1.42 -3.07
C -1.99 -1.11 -2.41
H -1.68 -3.21 -4.27
H -0.36 -2.96 -5.44
H -1.56 -1.67 -5.15
H 1.31 -1.01 -1.87
H -0.77 0.63 1.77
H -0.89 1.56 3.86
H 2.46 2.59 6.02
H 3.91 1.87 4.11
H 2.81 0.97 0.82
H -4.29 0.09 -0.63

Frequencies (harmonic, cm-1): 10, 18, 47, 64, 76, 88, 113, 158, 170, 191, 201, 215, 223, 248, 262, 268, 288, 354, 363, 410, 474, 511, 524, 535, 539, 592, 607, 630, 643, 663, 700, 715, 732, 739, 772, 795, 816, 861, 878, 881, 926, 948, 969, 994, 998, 1037, 1048, 1058, 1076, 1078, 1105, 1147, 1169, 1175, 1181, 1206, 1235, 1243, 1264, 1282, 1282, 1327, 1346, 1384, 1401, 1408, 1417, 1423, 1429, 1457, 1493, 1503, 1505, 1512, 1539, 1575, 1614, 1629, 1662, 1690, 3062, 3148, 3172, 3178, 3179, 3179, 3198, 3199, 3250, 3674
Zero-point energy: 606.2 kJ/mol
Entropy at 298.15 K (vibrations below 60 cm^-1 counted as 60): 578.7 J/(mol K)
Rotational constants (GHz): 0.592, 0.144, 0.119

## COc1cc(/C(=C\c2cnccn2)C(F)F)nc2[nH]nnc12, C13H10F2N6O

32
COc1cc(/C(=C\c2cnccn2)C(F)F)nc2[nH]nnc12 C13H10F2N6O
C 3.44 -2.20 0.57
O 2.69 -0.99 0.44
C 1.57 -1.02 -0.29
C 0.84 0.16 -0.40
C -0.34 0.22 -1.14
C -1.09 1.49 -1.23
C -1.48 2.24 -0.19
C -1.32 1.90 1.23
C -1.52 0.60 1.72
N -1.38 0.30 3.01
C -1.05 1.31 3.82
C -0.90 2.60 3.35
N -1.04 2.91 2.06
C -1.40 1.91 -2.64
F -2.08 3.09 -2.67
F -0.23 2.11 -3.32
N -0.86 -0.81 -1.82
C -0.14 -1.92 -1.70
N -0.38 -3.13 -2.25
N 0.57 -4.02 -1.90
N 1.43 -3.44 -1.14
C 1.04 -2.12 -0.98
H 3.77 -2.55 -0.40
H 4.29 -1.94 1.20
H 2.84 -2.97 1.05
H 1.21 1.05 0.10
H -1.95 3.19 -0.39
H -1.80 -0.20 1.05
H -0.93 1.08 4.87
H -0.67 3.42 4.02
H -1.97 1.16 -3.18
H -1.14 -3.42 -2.85

Frequencies (harmonic, cm-1): 23, 29, 44, 52, 69, 85, 105, 137, 159, 174, 199, 221, 227, 242, 263, 302, 360, 362, 378, 416, 443, 502, 527, 532, 550, 575, 601, 612, 646, 656, 682, 701, 715, 770, 786, 800, 822, 860, 877, 896, 920, 946, 967, 993, 999, 1031, 1039, 1057, 1072, 1077, 1109, 1163, 1167, 1177, 1181, 1202, 1225, 1244, 1260, 1274, 1281, 1322, 1335, 1361, 1390, 1404, 1407, 1423, 1434, 1451, 1495, 1502, 1504, 1507, 1537, 1574, 1618, 1626, 1655, 1713, 3064, 3114, 3151, 3180, 3180, 3180, 3195, 3198, 3213, 3669
Zero-point energy: 605.2 kJ/mol
Entropy at 298.15 K (vibrations below 60 cm^-1 counted as 60): 580.1 J/(mol K)
Rotational constants (GHz): 0.340, 0.230, 0.163

## COc1cc(/C(=N\c2ncccn2)C(=O)Nc2ccnnc2)n[nH]1, C14H12N8O2

36
COc1cc(/C(=N\c2ncccn2)C(=O)Nc2ccnnc2)n[nH]1 C14H12N8O2
C 2.05 -3.42 3.38
O 1.85 -3.86 2.05
C 1.34 -2.92 1.24
C 0.97 -1.61 1.42
C 0.52 -1.22 0.13
C -0.03 0.07 -0.30
N -0.73 0.29 -1.35
C -1.15 -0.74 -2.21
N -2.17 -1.48 -1.78
C -2.58 -2.42 -2.63
C -1.99 -2.62 -3.87
C -0.97 -1.74 -4.21
N -0.54 -0.79 -3.39
C 0.26 1.29 0.55
O 0.90 1.23 1.58
N -0.28 2.43 0.03
C -0.20 3.71 0.56
C 0.42 4.07 1.74
C 0.37 5.42 2.08
N -0.22 6.37 1.37
N -0.83 6.02 0.23
C -0.82 4.75 -0.16
N 0.63 -2.21 -0.76
N 1.13 -3.23 -0.06
H 1.10 -3.12 3.83
H 2.75 -2.58 3.40
H 2.47 -4.26 3.92
H 1.01 -1.02 2.31
H -3.41 -3.03 -2.30
H -2.33 -3.38 -4.55
H -0.48 -1.80 -5.17
H -0.78 2.29 -0.84
H 0.92 3.34 2.36
H 0.84 5.76 2.99
H -1.32 4.55 -1.09
H 1.33 -4.11 -0.51

Frequencies (harmonic, cm-1): 15, 20, 36, 48, 58, 66, 74, 91, 107, 131, 137, 186, 202, 211, 233, 243, 291, 334, 354, 386, 388, 403, 434, 472, 495, 520, 531, 562, 596, 624, 648, 662, 678, 688, 701, 712, 732, 761, 788, 805, 810, 815, 843, 876, 886, 914, 928, 979, 998, 1002, 1005, 1006, 1008, 1033, 1065, 1072, 1089, 1095, 1113, 1113, 1165, 1188, 1193, 1204, 1215, 1229, 1280, 1299, 1305, 1317, 1331, 1334, 1386, 1436, 1441, 1468, 1469, 1483, 1491, 1502, 1504, 1517, 1566, 1612, 1615, 1624, 1628, 1638, 1700, 1758, 3040, 3115, 3164, 3176, 3177, 3180, 3192, 3224, 3260, 3316, 3537, 3676
Zero-point energy: 700.0 kJ/mol
Entropy at 298.15 K (vibrations below 60 cm^-1 counted as 60): 625.5 J/(mol K)
Rotational constants (GHz): 0.307, 0.144, 0.102